**Vibrations of CS[C@H]1C[C@H]1/C=C/c1ccc(F)cc1, C12H13FS, calculated (gas phase, harmonic)**

Vibrational wavenumbers, cm⁻¹: 8, 37, 61, 75, 113, 154, 171, 187, 220, 277, 287, 363, 365, 416, 422, 455, 518, 540, 559, 646, 678, 723, 739, 780, 823, 829, 836, 854, 869, 886, 928, 954, 969, 974, 980, 991, 1024, 1032, 1070, 1094, 1113, 1128, 1176, 1178, 1213, 1240, 1267, 1283, 1319, 1320, 1325, 1342, 1358, 1412, 1450, 1474, 1487, 1492, 1552, 1637, 1656, 1703, 3042, 3131, 3137, 3144, 3145, 3149, 3159, 3167, 3181, 3194, 3215, 3216, 3239
Zero-point energy: 136.0 kcal/mol
Entropy at 298.15 K (vibrations below 60 cm^-1 counted as 60): 494.2 J/(mol K)
Rotational constants (GHz): 1.445, 0.229, 0.213